**Conformers (computed, gas phase, atoms numbered as in the SMILES, hydrogens last, machine-learned potential, ±0.004 eV)**

**CO/C(CCCl)=N\CS**

conformer	shape	energy above the lowest (eV)
1	C1-O2-C3-C4 -4°; O2-C3-C4-C5 -180°; C3-C4-C5-Cl6 180°; C3-N7-C8-S9 -80°; N7-C8-S9-H19 -69°	0.000
2	C1-O2-C3-C4 10°; O2-C3-C4-C5 -120°; C3-C4-C5-Cl6 67°; C3-N7-C8-S9 -80°; N7-C8-S9-H19 73°	0.056
3	C1-O2-C3-C4 -6°; O2-C3-C4-C5 117°; C3-C4-C5-Cl6 -66°; C3-N7-C8-S9 83°; N7-C8-S9-H19 67°	0.063
4	C1-O2-C3-C4 5°; O2-C3-C4-C5 -114°; C3-C4-C5-Cl6 67°; C3-N7-C8-S9 82°; N7-C8-S9-H19 65°	0.074

**CO/C(CCCl)=N/C[Si](C)(C)C**

conformer	shape	energy above the lowest (eV)
1	C1-O2-C3-C4 -178°; O2-C3-C4-C5 90°; C3-C4-C5-Cl6 179°; C3-N7-C8-Si9 -103°; N7-C8-Si9-C10 62°	0.000
2	C1-O2-C3-C4 -179°; O2-C3-C4-C5 -46°; C3-C4-C5-Cl6 -175°; C3-N7-C8-Si9 -99°; N7-C8-Si9-C10 -59°	0.004
3	C1-O2-C3-C4 179°; O2-C3-C4-C5 -61°; C3-C4-C5-Cl6 -64°; C3-N7-C8-Si9 -134°; N7-C8-Si9-C10 180°	0.014

**CO/C(CCF)=N\CC=O**

conformer	shape	energy above the lowest (eV)
1	C1-O2-C3-C4 3°; O2-C3-C4-C5 -180°; C3-C4-C5-F6 180°; C3-N7-C8-C9 177°; N7-C8-C9-O10 -167°	0.000
2	C1-O2-C3-C4 0°; O2-C3-C4-C5 -178°; C3-C4-C5-F6 180°; C3-N7-C8-C9 69°; N7-C8-C9-O10 -176°	0.023
3	C1-O2-C3-C4 -11°; O2-C3-C4-C5 -92°; C3-C4-C5-F6 65°; C3-N7-C8-C9 -74°; N7-C8-C9-O10 8°	0.035
4	C1-O2-C3-C4 -7°; O2-C3-C4-C5 -92°; C3-C4-C5-F6 73°; C3-N7-C8-C9 77°; N7-C8-C9-O10 -8°	0.049

**CO/C(CCF)=N\CCC(=O)O**

conformer	shape	energy above the lowest (eV)
1	C1-O2-C3-C4 1°; O2-C3-C4-C5 -179°; C3-C4-C5-F6 -178°; C3-N7-C8-C9 -167°; N7-C8-C9-C10 -61°; hydrogen bond O12-H···N7 1.80 Å	0.000
2	C1-O2-C3-C4 7°; O2-C3-C4-C5 180°; C3-C4-C5-F6 -180°; C3-N7-C8-C9 166°; N7-C8-C9-C10 -68°	0.011
3	C1-O2-C3-C4 -4°; O2-C3-C4-C5 180°; C3-C4-C5-F6 180°; C3-N7-C8-C9 -170°; N7-C8-C9-C10 67°	0.012
4	C1-O2-C3-C4 3°; O2-C3-C4-C5 -176°; C3-C4-C5-F6 70°; C3-N7-C8-C9 -175°; N7-C8-C9-C10 -63°; hydrogen bond O12-H···N7 1.85 Å	0.047
5	C1-O2-C3-C4 6°; O2-C3-C4-C5 179°; C3-C4-C5-F6 -179°; C3-N7-C8-C9 -84°; N7-C8-C9-C10 -174°	0.049